Molecules in contact (calculated, gas phase, best geometry found, against the relaxed molecules far apart, ±0.004 eV)

| pair | binding energy (eV) | closest contact |
| --- | --- | --- |
| C=CCC1=CC1 with OC=O | 0.213 | C···H 2.33 Å |
| formate, O=C[O-] with trimethylamine, CN(C)C | 0.362 | O···H 2.39 Å |
| methanethiol, CS with dimethyl ether, COC | 0.153 | H···O 2.46 Å |
| cyanide, [C-]#N with acetylene, C#C | 0.471 | N···H 1.98 Å |
| N#CC/C=C/F with OC=O | 0.410 | N···H 1.87 Å |
| aniline, Nc1ccccc1 with uracil, O=c1cc[nH]c(=O)[nH]1 | 0.489 | N···H 1.96 Å |
| ethanol, CCO with formamide, NC=O | 0.444 | H···O 1.90 Å |
| C=CC(=C)S with dimethyl ether, COC | 0.202 | H···O 2.13 Å |
| chloroform, ClC(Cl)Cl with 2-pyridone, O=c1cccc[nH]1 | 0.353 | H···O 2.06 Å |
| CC[C@@H](F)Cl with hydrogen sulfide, S | 0.119 | H···H 3.00 Å |
| thiophene, c1ccsc1 with 2-pyridone, O=c1cccc[nH]1 | 0.262 | C···H 2.42 Å |
| C/C=C/C(C)C with hydrogen cyanide, C#N | 0.153 | C···H 2.53 Å |